Conformers (computed, gas phase, atoms numbered as in the SMILES, hydrogens last, ±0.1 kcal/mol)

NCC1=C[C@@H]1C1CCC1:

conformer  shape                                                   ΔE (kcal/mol)
1          H10-N1-C2-C3 58°; N1-C2-C3-C4 1°; C4-C5-C6-C7 100°      0.00
2          H10-N1-C2-C3 58°; N1-C2-C3-C4 120°; C4-C5-C6-C7 -157°   0.29
3          H10-N1-C2-C3 -58°; N1-C2-C3-C4 -123°; C4-C5-C6-C7 99°   0.49
4          H10-N1-C2-C3 57°; N1-C2-C3-C4 -122°; C4-C5-C6-C7 -143°  0.62
5          H10-N1-C2-C3 56°; N1-C2-C3-C4 129°; C4-C5-C6-C7 -38°    0.90

CC(=O)OCOC(=O)/C=C/F:

conformer  shape                                                                                      ΔE (kcal/mol)
1          C1-C2-O4-C5 -178°; C2-O4-C5-O6 82°; O4-C5-O6-C7 83°; C5-O6-C7-O8 2°; O6-C7-C9-C10 -179°    0.00
2          C1-C2-O4-C5 -179°; C2-O4-C5-O6 82°; O4-C5-O6-C7 -179°; C5-O6-C7-O8 -2°; O6-C7-C9-C10 179°  0.87
3          C1-C2-O4-C5 178°; C2-O4-C5-O6 -179°; O4-C5-O6-C7 81°; C5-O6-C7-O8 2°; O6-C7-C9-C10 -180°   0.94
4          C1-C2-O4-C5 180°; C2-O4-C5-O6 -81°; O4-C5-O6-C7 -180°; C5-O6-C7-O8 3°; O6-C7-C9-C10 3°     1.20
5          C1-C2-O4-C5 177°; C2-O4-C5-O6 -178°; O4-C5-O6-C7 80°; C5-O6-C7-O8 3°; O6-C7-C9-C10 2°      1.23